Reaction energies (calculated, gas phase, 298.15 K, ±2 kJ/mol)

| reaction | type | reaction enthalpy (kJ/mol) | Gibbs energy of reaction (kJ/mol) |
| --- | --- | --- | --- |
| CBC + acetic acid, CC(=O)O → CBCC(=O)O + methane, C | reverse of the exchange of groups with methane | -12 | -3 |
| CBCC(=O)NC + water, O → CBCC(=O)O + methylamine, CN | reverse of the condensation of the acid with methylamine | 24 | 23 |
| CBC(Cl)C(=O)O + hydrogen chloride, Cl → CBCC(=O)O + chlorine, ClCl | reverse of the chlorination of a saturated carbon | 99 | 94 |
| CBC + carbon dioxide, O=C=O → CBCC(=O)O | reverse of the loss of carbon dioxide | 26 | 68 |
| O=C(O)CBCCl + hydrogen chloride, Cl → CBCC(=O)O + chlorine, ClCl | reverse of the chlorination of a saturated carbon | 107 | 104 |
| CBC(Cl)C(C)=O + hydrogen chloride, Cl → CBCC(C)=O + chlorine, ClCl | reverse of the chlorination of a saturated carbon | 108 | 106 |
| CBCC=O + ethane, CC → CBCC(C)=O + methane, C | reverse of the exchange of groups with methane | -40 | -37 |
| CBCC(C)=NC + water, O → CBCC(C)=O + methylamine, CN | reverse of the imine formation with methylamine | -3 | -7 |
| CBCC(C)(O)OC → CBCC(C)=O + methanol, CO | reverse of the addition of methanol to the carbonyl group | 35 | -24 |
| CBCC(C)(O)C#N → CBCC(C)=O + hydrogen cyanide, C#N | reverse of the addition of hydrogen cyanide to the carbonyl group | 39 | -10 |
| CBCC(C)(O)O → CBCC(C)=O + water, O | reverse of the hydration of the carbonyl group | 17 | -34 |
| CBCC(C)O → CBCC(C)=O + hydrogen, [H][H] | reverse of the hydrogenation of the C=O bond | 50 | 12 |
| CBCC(=O)CCl + hydrogen chloride, Cl → CBCC(C)=O + chlorine, ClCl | reverse of the chlorination of a saturated carbon | 113 | 107 |
| CBCC(=O)O + ammonia, N → CBCC(N)=O + water, O | reverse of the hydrolysis of the C(=O)-N bond | 0 | -2 |
| CBC + acetamide, CC(N)=O → CBCC(N)=O + methane, C | reverse of the exchange of groups with methane | -11 | -1 |
| NC(=O)CBCCl + hydrogen chloride, Cl → CBCC(N)=O + chlorine, ClCl | reverse of the chlorination of a saturated carbon | 110 | 103 |
| CBC(Cl)C(N)=O + hydrogen chloride, Cl → CBCC(N)=O + chlorine, ClCl | reverse of the chlorination of a saturated carbon | 117 | 113 |
| CBC(F)Cl + hydrogen chloride, Cl → CBCF + chlorine, ClCl | reverse of the chlorination of a saturated carbon | 127 | 124 |
| FCBCCl + hydrogen chloride, Cl → CBCF + chlorine, ClCl | reverse of the chlorination of a saturated carbon | 106 | 101 |
| NCBCCl + hydrogen chloride, Cl → CBCN + chlorine, ClCl | reverse of the chlorination of a saturated carbon | 112 | 107 |
| CBC(Cl)P(C)C + hydrogen chloride, Cl → CBCP(C)C + chlorine, ClCl | reverse of the chlorination of a saturated carbon | 122 | 118 |
| CBCP(C)CCl + hydrogen chloride, Cl → CBCP(C)C + chlorine, ClCl | reverse of the chlorination of a saturated carbon | 114 | 111 |
| OBCCl + hydrogen chloride, Cl → CBO + chlorine, ClCl | reverse of the chlorination of a saturated carbon | 117 | 113 |
| CBOCCl + hydrogen chloride, Cl → CBOC + chlorine, ClCl | reverse of the chlorination of a saturated carbon | 125 | 123 |
| COBCCl + hydrogen chloride, Cl → CBOC + chlorine, ClCl | reverse of the chlorination of a saturated carbon | 104 | 103 |
| CC(=O)OBCCl + hydrogen chloride, Cl → CBOC(C)=O + chlorine, ClCl | reverse of the chlorination of a saturated carbon | 100 | 97 |
| CBOC(=O)CCl + hydrogen chloride, Cl → CBOC(C)=O + chlorine, ClCl | reverse of the chlorination of a saturated carbon | 95 | 93 |
| CBOc1cccc(Cl)c1 + hydrogen chloride, Cl → CBOc1ccccc1 + chlorine, ClCl | reverse of the chlorination of the aromatic ring | 122 | 120 |
| ClCBOc1ccccc1 + hydrogen chloride, Cl → CBOc1ccccc1 + chlorine, ClCl | reverse of the chlorination of a saturated carbon | 103 | 99 |
| CBOc1ccccc1Cl + hydrogen chloride, Cl → CBOc1ccccc1 + chlorine, ClCl | reverse of the chlorination of the aromatic ring | 118 | 115 |
| CBOc1ccc([N+](=O)[O-])cc1 + water, O → CBOc1ccccc1 + nitric acid, O[N+](=O)[O-] | reverse of the nitration of the aromatic ring with nitric acid | 128 | 122 |
| CBOc1cccc([N+](=O)[O-])c1 + water, O → CBOc1ccccc1 + nitric acid, O[N+](=O)[O-] | reverse of the nitration of the aromatic ring with nitric acid | 125 | 119 |